# Calculated enthalpies of isomers of C5H4ClNO (gas phase, 298.15 K, machine-learned potential, ±1.5 kJ/mol)

{"isomer": "C=Cc1cc(Cl)on1", "relative_enthalpy_kj_per_mol": 160}
{"isomer": "C=Cc1nc(Cl)co1", "relative_enthalpy_kj_per_mol": 54}
{"isomer": "O=Cc1cc[nH]c1Cl", "relative_enthalpy_kj_per_mol": 0}